## Enthalpies of isomers, computed (isolated molecules, 298.15 K)

### C14H17NO (±0.3 kcal/mol)

isomer: enthalpy above the lowest of these (kcal/mol)
O=C(CC1CCC1)/N=C/Cc1ccccc1: 0.0
O=C(CC1CCC1)/N=C\Cc1ccccc1: 1.8

### C7H11N5O4 (±0.7 kcal/mol)

C[C@@](CN)(C[N+](=O)[O-])c1nnoc1C(N)=O: 0.0
Cn1ncc(/C(=N\O)C(=O)NOCCO)n1: 7.7
NNCOc1ncc(O)c(NO)c1/C=N/O: 13.5
CN(C)[C@@H](CCC(=O)c1nnon1)[N+](=O)[O-]: 46.4